Tautomeric equilibria (computed, isolated molecules, 298.15 K, machine-learned potential, ±0.5 kcal/mol)

tautomer A,tautomer B,ΔH (A to B) (kcal/mol),ΔG (A to B) (kcal/mol)
CC(C)(C)CNC(=O)OCCN,CC(C)(C)CN=C(O)OCCN,19.2,19.3